Isomers of C18H30N2O3S, calculated (gas phase, 298.15 K, from a machine-learned potential, ±0.3 kcal/mol)

isomer: enthalpy above the lowest of these (kcal/mol)
CS[C@@]1(NC(=O)C2(NC(C)=O)CCCC2)COC[C@@H]2CCCC[C@H]21: 0.0
CS[C@@]1(NC(=O)C2(NC(C)=O)CCCC2)COC[C@H]2CCCC[C@H]21: 2.7
CS[C@@]1(NC(=O)C2(NC(C)=O)CCCC2)COC[C@@H]2CCCC[C@@H]21: 3.4
CS[C@@]1(NC(=O)C2(NC(C)=O)CCCC2)COC[C@H]2CCCC[C@@H]21: 4.7